Tautomeric equilibria (calculated, gas phase, 298.15 K, ±1.9 kJ/mol)

tautomer A,tautomer B,ΔH (A to B) (kJ/mol),ΔG (A to B) (kJ/mol),B at equilibrium (%)
FC(F)(F)Oc1cnc[nH]1,FC(F)(F)Oc1c[nH]cn1,-13.0,-12.0,>99
CC(=O)NCC(C#N)C(=O)NCC=O,CC(=O)NCC(C#N)=C(O)NC=CO,60.9,62.2,<1
CC(=O)NCC(C#N)C(=O)NCC=O,CC(=O)NCC(C#N)C(=O)NC=CO,18.6,20.0,<1
CC(=O)NCC(C#N)C(=O)NCC=O,C=C(O)NCC(C#N)C(O)=NCC=O,169.5,167.1,<1
CC(=O)NCC(C#N)C(=O)NCC=O,CC(O)=NCC(C#N)C(O)=NC=CO,112.7,112.1,<1
CC(=O)NCC(=O)OCBr,C=C(O)NC=C(O)OCBr,194.4,199.1,<1
CC(=O)NCC(=O)OCBr,CC(O)=NC=C(O)OCBr,130.1,133.7,<1
CC(=O)NCC(=O)OCBr,CC(=O)NC=C(O)OCBr,76.6,82.7,<1
CC(=O)NCC(=O)OCBr,CC(O)=NCC(=O)OCBr,57.2,63.8,<1
NC(=O)N1CC(Br)CC1=O,NC(=O)N1CC(Br)C=C1O,83.5,83.7,<1
NC(=O)N1CC(Br)CC1=O,N=C(O)N1CC(Br)C=C1O,150.6,150.8,<1
NC(=O)N1CC(Br)CC1=O,N=C(O)N1CC(Br)CC1=O,60.5,63.0,<1
CC(C)(C)c1cc(Br)n[nH]1,CC(C)(C)c1cc(Br)[nH]n1,3.3,2.9,24
CC(=O)OCCCCl,C=C(O)OCCCCl,110.2,110.9,<1